# Geometry, calculated (isolated molecules, Å, at the energy minimum)

42
C16H22N2O2
C -0.0553 0.2695 1.2900
H 2.1486 -1.5858 2.9669
C 0.7560 2.4841 2.3846
H 3.9875 0.0334 0.5891
C -1.5958 0.0471 -2.1790
H -1.5408 1.1825 -5.3745
H -1.2616 1.8340 2.0284
H -1.3793 -0.3008 2.8504
H -4.1977 -1.6256 -3.5380
O -2.0374 -0.9230 0.5521
O 1.5302 1.7289 -0.5735
C 1.6704 -1.4864 0.8820
H -0.3859 2.3068 0.5887
N -0.8465 0.2503 -1.0088
H 3.9421 1.3206 -0.6387
H -3.4836 -0.3567 -5.5380
H 0.4659 3.5255 2.5173
H 0.2529 0.0831 3.3925
N 1.3224 -0.0582 0.8349
H 1.7665 -3.1398 2.2242
C -1.0953 -0.2137 0.2449
H 0.8547 2.0443 3.3751
C 2.0193 0.7435 -0.0256
C -1.8656 0.6194 -4.5110
C -0.3233 -0.4387 2.6273
C 3.4702 0.4075 -0.2910
H -0.0774 0.9097 -1.0817
C 0.0360 -1.9140 2.6767
H -0.3436 1.4348 -3.2349
H 1.0296 -2.0200 0.1695
H -0.6143 -2.4759 2.0051
H -0.1285 -2.2928 3.6857
C -0.2903 1.7789 1.5312
C -2.6862 -0.8197 -2.2639
C -2.9541 -0.2432 -4.6033
H 2.6933 -1.6054 0.5457
C -3.3527 -0.9539 -3.4787
H 1.7328 2.4765 1.9059
C 1.4838 -2.0871 2.2591
H -3.0034 -1.3673 -1.3933
H 3.5465 -0.3361 -1.0842
C -1.1903 0.7637 -3.3093
SMILES: CC[C@]1(C(=O)Nc2ccccc2)CCCCN1C(C)=O